**Conformers, computed (gas phase, atoms numbered as in the SMILES, hydrogens last, from a machine-learned potential, ±0.1 kcal/mol)**

**CSc1cc2c(nc(C#C[C@H]3CCC[C@H]4NCN[C@H]34)n2C)c(S)n1**

conformer	shape	relative energy (kcal/mol)
1	C1-S2-C3-C4 180°; C6-C22-S23-H45 -1°; C10 on C11 equatorial; N16 on C15 equatorial; N18 on C19 equatorial	0.00
2	C1-S2-C3-C4 -179°; C6-C22-S23-H45 0°; C10 on C11 equatorial; N16 on C15 equatorial; N18 on C19 equatorial	0.44
3	C1-S2-C3-C4 179°; C6-C22-S23-H45 -180°; C10 on C11 equatorial; N16 on C15 equatorial; N18 on C19 equatorial	1.49
4	C1-S2-C3-C4 179°; C6-C22-S23-H45 -180°; C10 on C11 equatorial; N16 on C15 equatorial; N18 on C19 equatorial	1.93

**CSc1cc2c(nc(C#C[C@H]3CCC[C@@H]4NCN[C@H]34)n2C)c(S)n1**

conformer	shape	relative energy (kcal/mol)
1	C1-S2-C3-C4 179°; C6-C22-S23-H45 0°; C10 on C11 equatorial; N16 on C15 axial; N18 on C19 equatorial	0.00
2	C1-S2-C3-C4 -180°; C6-C22-S23-H45 0°; C10 on C11 axial; N16 on C15 equatorial; N18 on C19 axial	0.16
3	C1-S2-C3-C4 178°; C6-C22-S23-H45 0°; C10 on C11 axial; N16 on C15 equatorial; N18 on C19 axial	0.19
4	C1-S2-C3-C4 179°; C6-C22-S23-H45 0°; C10 on C11 axial; N16 on C15 equatorial; N18 on C19 axial	1.42
5	C1-S2-C3-C4 179°; C6-C22-S23-H45 0°	1.54

**S[C@H]1CCC[C@H](/N=C/C2CNNC2)C1**

conformer	shape	relative energy (kcal/mol)
1	H15-S1-C2-C3 62°; C5-C6-N7-C8 122°; N7-C8-C9-C10 -108°; S1 on C2 axial; N7 on C6 equatorial	0.00
2	H15-S1-C2-C3 174°; C5-C6-N7-C8 119°; N7-C8-C9-C10 119°; S1 on C2 axial; N7 on C6 equatorial	0.52
3	H15-S1-C2-C3 -61°; C5-C6-N7-C8 120°; N7-C8-C9-C10 -125°; S1 on C2 equatorial; N7 on C6 axial	2.83
4	H15-S1-C2-C3 177°; C5-C6-N7-C8 120°; N7-C8-C9-C10 -125°; S1 on C2 equatorial; N7 on C6 axial	3.16
5	H15-S1-C2-C3 -62°; C5-C6-N7-C8 123°; N7-C8-C9-C10 130°; S1 on C2 axial; N7 on C6 equatorial	4.48